# Binding of pairs of molecules (calculated, gas phase, best geometry found, against the relaxed molecules far apart, ±0.4 kJ/mol)

pair: energy gained on contact (kJ/mol); closest contact
C[C@@H]1CCC1=O with acetylene (C#C): 16; O···H 2.23 Å
OC[C@@H]([SiH3])Cl with fluorobenzene (Fc1ccccc1): 20; H···C 2.64 Å
OCCC1CC1 with methyl formate (COC=O): 22; H···O 1.95 Å
cyanide ([C-]#N) with neopentane (CC(C)(C)C): 30; N···H 2.52 Å
CCC/N=C/[SiH3] with formamide (NC=O): 37; N···H 2.00 Å
C=NCC(N)=O with acetamide (CC(N)=O): 62; H···O 1.84 Å